**Calculated conformers (isolated molecules, atoms numbered as in the SMILES, hydrogens last, ±0.4 kJ/mol)**

C=C[C@@H](C[C@H](C=C)P(C)C)[C@H]1CO1

{"conformer": "1", "shape": "C1-C2-C3-C4 119°; C2-C3-C4-C5 -65°; C3-C4-C5-C6 -66°; C4-C5-C6-C7 -22°; C4-C5-P8-C9 71°", "energy_above_the_lowest_kj_per_mol": 0.0}
{"conformer": "2", "shape": "C1-C2-C3-C4 119°; C2-C3-C4-C5 -174°; C3-C4-C5-C6 -168°; C4-C5-C6-C7 134°; C4-C5-P8-C9 88°", "energy_above_the_lowest_kj_per_mol": 2.3}
{"conformer": "3", "shape": "C1-C2-C3-C4 129°; C2-C3-C4-C5 -75°; C3-C4-C5-C6 74°; C4-C5-C6-C7 121°; C4-C5-P8-C9 -59°", "energy_above_the_lowest_kj_per_mol": 4.9}
{"conformer": "4", "shape": "C1-C2-C3-C4 120°; C2-C3-C4-C5 -173°; C3-C4-C5-C6 -164°; C4-C5-C6-C7 -16°; C4-C5-P8-C9 -177°", "energy_above_the_lowest_kj_per_mol": 5.3}

C=C[C@H](C[C@H](C=C)P(C)C)[C@H]1CO1

{"conformer": "1", "shape": "C1-C2-C3-C4 -115°; C2-C3-C4-C5 180°; C3-C4-C5-C6 -59°; C4-C5-C6-C7 129°; C4-C5-P8-C9 -68°", "energy_above_the_lowest_kj_per_mol": 0.0}
{"conformer": "2", "shape": "C1-C2-C3-C4 1°; C2-C3-C4-C5 175°; C3-C4-C5-C6 -64°; C4-C5-C6-C7 132°; C4-C5-P8-C9 -70°", "energy_above_the_lowest_kj_per_mol": 0.2}
{"conformer": "3", "shape": "C1-C2-C3-C4 23°; C2-C3-C4-C5 65°; C3-C4-C5-C6 -166°; C4-C5-C6-C7 134°; C4-C5-P8-C9 -174°", "energy_above_the_lowest_kj_per_mol": 8.4}
{"conformer": "4", "shape": "C1-C2-C3-C4 124°; C2-C3-C4-C5 61°; C3-C4-C5-C6 -175°; C4-C5-C6-C7 132°; C4-C5-P8-C9 -178°", "energy_above_the_lowest_kj_per_mol": 8.9}
{"conformer": "5", "shape": "C1-C2-C3-C4 2°; C2-C3-C4-C5 174°; C3-C4-C5-C6 -62°; C4-C5-C6-C7 138°; C4-C5-P8-C9 -44°", "energy_above_the_lowest_kj_per_mol": 9.0}

C1CN[C@@H]2[C@@H](C1)CCCN[C@H]1CC[C@H]21

{"conformer": "1", "shape": "C14 on C4 equatorial; C7 on C5 equatorial", "energy_above_the_lowest_kj_per_mol": 0.0}
{"conformer": "2", "shape": "differs in other angles", "energy_above_the_lowest_kj_per_mol": 0.4}
{"conformer": "3", "shape": "differs in other angles", "energy_above_the_lowest_kj_per_mol": 4.5}
{"conformer": "4", "shape": "C14 on C4 equatorial; C7 on C5 equatorial", "energy_above_the_lowest_kj_per_mol": 8.1}
{"conformer": "5", "shape": "differs in other angles", "energy_above_the_lowest_kj_per_mol": 28.8}

C1CN[C@@H]2[C@H](C1)CCCN[C@@H]1CC[C@@H]21

{"conformer": "1", "shape": "C14 on C4 equatorial; C7 on C5 axial", "energy_above_the_lowest_kj_per_mol": 0.0}
{"conformer": "2", "shape": "differs in other angles", "energy_above_the_lowest_kj_per_mol": 16.7}
{"conformer": "3", "shape": "differs in other angles", "energy_above_the_lowest_kj_per_mol": 22.0}
{"conformer": "4", "shape": "differs in other angles", "energy_above_the_lowest_kj_per_mol": 23.6}
{"conformer": "5", "shape": "differs in other angles", "energy_above_the_lowest_kj_per_mol": 28.9}

COC[C@@H]1O[C@H]1C

{"conformer": "1", "shape": "C1-O2-C3-C4 68°; O2-C3-C4-O5 -88°", "energy_above_the_lowest_kj_per_mol": 0.0}
{"conformer": "2", "shape": "C1-O2-C3-C4 176°; O2-C3-C4-O5 164°", "energy_above_the_lowest_kj_per_mol": 1.5}
{"conformer": "3", "shape": "C1-O2-C3-C4 178°; O2-C3-C4-O5 -86°", "energy_above_the_lowest_kj_per_mol": 2.6}
{"conformer": "4", "shape": "C1-O2-C3-C4 -90°; O2-C3-C4-O5 50°", "energy_above_the_lowest_kj_per_mol": 2.8}
{"conformer": "5", "shape": "C1-O2-C3-C4 -71°; O2-C3-C4-O5 170°", "energy_above_the_lowest_kj_per_mol": 3.2}

CC(C)CS(=O)(=O)NCN

{"conformer": "1", "shape": "C1-C2-C4-S5 -69°; C2-C4-S5-O6 -55°; C4-S5-N8-C9 96°; S5-N8-C9-N10 72°; N8-C9-N10-H23 -57°", "energy_above_the_lowest_kj_per_mol": 0.0}
{"conformer": "2", "shape": "C1-C2-C4-S5 -70°; C2-C4-S5-O6 77°; C4-S5-N8-C9 94°; S5-N8-C9-N10 -167°; N8-C9-N10-H23 52°", "energy_above_the_lowest_kj_per_mol": 10.7}
{"conformer": "3", "shape": "C1-C2-C4-S5 81°; C2-C4-S5-O6 -45°; C4-S5-N8-C9 93°; S5-N8-C9-N10 -172°; N8-C9-N10-H23 52°", "energy_above_the_lowest_kj_per_mol": 11.4}
{"conformer": "4", "shape": "C1-C2-C4-S5 -157°; C2-C4-S5-O6 -45°; C4-S5-N8-C9 94°; S5-N8-C9-N10 -180°; N8-C9-N10-H23 74°", "energy_above_the_lowest_kj_per_mol": 12.3}
{"conformer": "5", "shape": "C1-C2-C4-S5 -76°; C2-C4-S5-O6 68°; C4-S5-N8-C9 -99°; S5-N8-C9-N10 178°; N8-C9-N10-H23 -73°", "energy_above_the_lowest_kj_per_mol": 13.1}